Proton affinities (calculated, isolated molecules, 298.15 K, from a machine-learned potential, ±2 kJ/mol)

NCc1cc(Cl)cc(C(N)=O)n1

ion formed	atom	proton affinity (kJ/mol)
NCc1cc(Cl)cc(C(N)=O)[nH+]1	N	948.1
NC(=O)c1cc(Cl)cc(C[NH3+])n1	N	917.1
NCc1cc(Cl)cc(C(N)=[OH+])n1	O	898.3

NCc1cc(Cl)cc(N)n1

ion formed	atom	proton affinity (kJ/mol)
NCc1cc(Cl)cc(N)[nH+]1	N	978.9
Nc1cc(Cl)cc(C[NH3+])n1	N	953.3
NCc1cc(Cl)cc([NH3+])n1	N	871.5

NCc1cc(F)cc(Cc2ccccc2)n1

ion formed	atom	proton affinity (kJ/mol)
NCc1cc(F)cc(Cc2ccccc2)[nH+]1	N	993.5
[NH3+]Cc1cc(F)cc(Cc2ccccc2)n1	N	961.7

NCc1cc(F)nc(F)c1

ion formed	atom	proton affinity (kJ/mol)
NCc1cc(F)[nH+]c(F)c1	N	870.8
[NH3+]Cc1cc(F)nc(F)c1	N	866.7